# Bonds broken and formed (computed, gas phase, 298.15 K, bond dissociation enthalpies in kJ/mol, ±1.9 kJ/mol)

C=CC(O)Br + ClCl → OC(Cl)Br + C=CCl: ΔH -74 kJ/mol
  broken: C-C in C=CC(O)Br 411, Cl-Cl in ClCl 242
  formed: C-Cl in OC(Cl)Br 331, C-Cl in C=CCl 396

C=CC(O)C#CC + OO → O + C=C(O)C(O)C#CC: ΔH -293 kJ/mol
  broken: H-C in C=CC(O)C#CC 461, O-O in OO 210
  formed: H-O in O 496, C-O in C=C(O)C(O)C#CC 468

C=CC(O)CC(C)=O + Cl → CC(=O)CC(O)Cl + C=C: ΔH 24 kJ/mol
  broken: C-C in C=CC(O)CC(C)=O 403, Cl-H in Cl 431
  formed: C-Cl in CC(=O)CC(O)Cl 348, C-H in C=C 462

C=CC(O)CCl + N → NCCl + C=CCO: ΔH 40 kJ/mol
  broken: C-C in C=CC(O)CCl 296, N-H in N 449
  formed: C-N in NCCl 372, C-H in C=CCO 333